Calculated positions (nm), relaxed molecules. Atoms in the order of the SMILES, hydrogens last

# COC[C@@H](C#N)CC(C)=O

21
COC[C@@H](C#N)CC(C)=O
C -0.1729 -0.0314 -0.1563
O -0.0788 0.0670 -0.1161
C 0.0535 0.0336 -0.1492
C 0.1169 -0.0589 -0.0439
C 0.2580 -0.0778 -0.0776
N 0.3698 -0.0887 -0.1055
C 0.1010 0.0007 0.0959
C -0.0398 -0.0211 0.1490
C -0.1015 0.0921 0.2256
O -0.0960 -0.1270 0.1320
H -0.2711 0.0065 -0.1298
H -0.1679 -0.0467 -0.2643
H -0.1566 -0.1261 -0.1047
H 0.1097 0.1268 -0.1521
H 0.0587 -0.0129 -0.2481
H 0.0684 -0.1567 -0.0450
H 0.1687 -0.0487 0.1658
H 0.1263 0.1067 0.0951
H -0.1185 0.1748 0.1565
H -0.0328 0.1273 0.3027
H -0.1953 0.0607 0.2702

# C#CC=C=CCCCl

15
C#CC=C=CCCCl
C 0.1654 0.1536 0.3140
C 0.1827 0.0957 0.2096
C 0.2068 0.0256 0.0876
C 0.1174 0.0167 -0.0086
C 0.0291 0.0062 -0.1041
C -0.0731 -0.1040 -0.1105
C -0.2154 -0.0520 -0.1009
Cl -0.2564 0.0514 -0.2410
H 0.1491 0.2050 0.4055
H 0.3033 -0.0220 0.0753
H 0.0265 0.0814 -0.1820
H -0.0619 -0.1594 -0.2038
H -0.0570 -0.1735 -0.0280
H -0.2870 -0.1336 -0.1011
H -0.2294 0.0088 -0.0120